## Reaction energies (calculated, gas phase, 298.15 K, from a machine-learned potential, ±3 kJ/mol)

reaction                                                                      type                                                 reaction enthalpy (kJ/mol)
CNS(=O)(=O)CSC + chlorine, ClCl = CNS(=O)(=O)CSCCl + hydrogen chloride, Cl    chlorination of a saturated carbon                   -112.5
CNS(=O)(=O)CSC + chlorine, ClCl = CNS(=O)(=O)C(Cl)SC + hydrogen chloride, Cl  chlorination of a saturated carbon                   -99.1
CNS(=O)(=O)CSC + hydrogen peroxide, OO = CNS(=O)(=O)CS(C)=O + water, O        oxidation of the sulfur atom with hydrogen peroxide  -209.9